Calculated electron affinities of radicals (isolated molecules, 298.15 K, ±0.02 eV)

radical: anion, electron affinity (eV)
COC(CC[NH])OC: COC(CC[NH-])OC, 0.955
C=CC1CO[C](C=O)C1: C=CC1CO[C-](C=O)C1, 1.210
[O]OCc1ccccc1: [O-]OCc1ccccc1, 1.526
O=C(O)[CH]C=CC1CO1: O=C(O)[CH-]C=CC1CO1, 1.991
[O]CC=CF: [O-]CC=CF, 2.170
[O]B(O)c1cscn1: [O-]B(O)c1cscn1, 3.359
[O]C(=O)CC=CC1CO1: O=C([O-])CC=CC1CO1, 3.544